Computed isomers (gas phase, 298.15 K)

C6H14OS (±0.4 kcal/mol):

isomer,enthalpy above the lowest of these (kcal/mol)
CSC(C)(C)CCO,0.0
COC[C@H](C)CSC,10.7
CCC(C)(C)[S@](C)=O,8.8

C10H13N (±0.2 kcal/mol):

isomer,enthalpy above the lowest of these (kcal/mol)
C/C=N/CCc1ccccc1,0.0
C/C=N\CCc1ccccc1,2.9

C12H24OSi (±0.6 kcal/mol):

isomer,enthalpy above the lowest of these (kcal/mol)
C=CO[C@H](/C=C/[Si](C)(C)C)C(C)(C)C,1.5
C=C[C@H](O/C=C\[Si](C)(C)C)C(C)(C)C,0.0

C14H26O (±0.2 kcal/mol):

isomer,enthalpy above the lowest of these (kcal/mol)
C=C[C@H](OC/C=C\C(C)(C)C)C(C)(C)C,4.6
C=C[C@H](OC/C=C/C(C)(C)C)C(C)(C)C,0.0

C9H14O (±0.5 kcal/mol):

isomer,enthalpy above the lowest of these (kcal/mol)
C=CCC/C(O)=C/C(=C)C,12.8
C=C(C)C1=CCC[C@H]1CO,0.0
CCC=C=CCCC(C)=O,13.9

C9H11NO (±0.2 kcal/mol):

isomer,enthalpy above the lowest of these (kcal/mol)
CC(=O)[C@H]1C=CCC[C@@H]1C#N,0.0
CC(=O)[C@H]1C=CCC[C@H]1C#N,2.1

C8H12O2 (±0.2 kcal/mol):

isomer,enthalpy above the lowest of these (kcal/mol)
C=CC/C=C/[C@H](C=O)OC,0.0
C=CC/C=C\[C@H](C=O)OC,0.8

C10H14F3N5O2S (±0.9 kcal/mol):

isomer,enthalpy above the lowest of these (kcal/mol)
C[C@]1(OC(F)(F)F)C[C@@H](NCc2nnns2)[C@H]2OCN[C@H]21,0.0
OC[C@H]1C[C@H](Nc2nnno2)[C@H]2[C@H](C1)SCN2C(F)(F)F,1.1